## Bonds broken and formed (calculated, isolated molecules, 298.15 K, bond dissociation enthalpies in kcal/mol, ±0.5 kcal/mol)

Cc1ccc(CN)o1 + hydrogen ([H][H]) -> 2-aminomethylfuran (NCc1ccco1) + methane (C)
Broken: C-C in Cc1ccc(CN)o1 112.7, H-H in hydrogen ([H][H]) 104.1
Formed: C-H in 2-aminomethylfuran (NCc1ccco1) 119.7, C-H in methane (C) 104.7
ΔH = 216.8 - 224.4 = -7.6 kcal/mol

Cc1cc(C(=O)O)no1 + hydrogen peroxide (OO) -> methanol (CO) + O=C(O)c1cc(O)on1
Broken: C-C in Cc1cc(C(=O)O)no1 114.4, O-O in hydrogen peroxide (OO) 50.1
Formed: C-O in methanol (CO) 91.8, C-O in O=C(O)c1cc(O)on1 119.7
ΔH = 164.5 - 211.5 = -47.0 kcal/mol

C=CCCCCN(C)C + bromine (BrBr) -> CN(C)CBr + C=CCCCBr
Broken: C-C in C=CCCCCN(C)C 81.1, Br-Br in bromine (BrBr) 46.0
Formed: C-Br in CN(C)CBr 69.2, C-Br in C=CCCCBr 72.0
ΔH = 127.1 - 141.2 = -14.1 kcal/mol